Distorted molecules, computed positions (Å) and forces (meV/Å, ±9). Atoms in the order of the SMILES, hydrogens last

## COC[C@@H]1C[C@@H]1/C=C/CCO

Energy above the relaxed shape: 271 meV

atom x y z Fx Fy Fz
C1 1.186 2.144 -1.584 -9 -10 -13
O2 1.159 1.270 -0.477 -12 -6 3
C3 0.222 1.652 0.517 10 4 23
C4 -1.211 1.658 0.060 0 75 -31
C5 -2.235 1.020 0.959 -23 -7 -13
C6 -1.873 0.350 -0.333 -42 2 -145
C7 -1.075 -0.894 -0.413 273 -512 2183
C8 -0.628 -1.595 0.688 1031 -1021 -6434
C9 0.346 -2.756 0.428 -413 570 845
C10 1.799 -2.286 0.533 -49 -33 -5
O11 2.177 -1.457 -0.543 15 11 -9
H12 1.997 1.819 -2.227 -2 1 2
H13 1.369 3.173 -1.261 8 13 4
H14 0.248 2.109 -2.143 4 0 -1
H15 0.356 0.931 1.321 -1 8 -9
H16 0.487 2.643 0.903 2 -2 -2
H17 -1.530 2.532 -0.493 11 -18 21
H18 -3.211 1.475 1.031 18 -5 3
H19 -1.871 0.582 1.877 -3 3 6
H20 -2.607 0.455 -1.122 -11 35 -4
H21 -0.807 -1.205 -1.418 95 -156 185
H22 -0.852 -1.333 1.626 -830 961 3406
H23 0.212 -3.208 -0.555 -188 184 22
H24 0.170 -3.526 1.182 104 -106 -29
H25 1.957 -1.783 1.494 14 -7 -2
H26 2.463 -3.149 0.500 3 14 -11
H27 1.732 -0.602 -0.467 -7 -1 4

## NC(=O)C[SiH2]B(O)O

Energy above the relaxed shape: 1262 meV

atom x y z Fx Fy Fz
N1 0.195 -2.787 0.073 390 5720 -7221
C2 -0.392 -1.484 0.110 1092 -4565 3638
O3 -0.899 -1.147 1.175 -303 60 -559
C4 -0.248 -0.671 -1.026 1407 1330 -3885
Si5 0.768 0.899 -0.725 739 -806 2361
B6 -0.148 2.055 0.657 -2180 -3571 2078
O7 0.050 3.333 0.811 1568 1670 -1603
O8 -1.064 1.437 1.578 1576 4094 -1165
H9 0.191 -3.413 0.727 -399 -3805 5052
H10 0.684 -3.064 -0.801 -785 409 1243
H11 0.238 -1.127 -1.944 -432 -44 1272
H12 -1.198 -0.366 -1.399 -938 387 5
H13 2.176 0.437 -0.311 -870 205 -84
H14 0.983 1.635 -1.872 128 880 -2103
H15 -0.357 3.746 1.537 -948 530 1384
H16 -1.151 0.517 1.551 -42 -2494 -413